## Geometry, calculated (gas phase, Å, at the energy minimum)

### C=CO[C@@H](/C=C\CCl)C(F)F, C7H9ClF2O

20
C=CO[C@@H](/C=C\CCl)C(F)F C7H9ClF2O
H -1.711 0.319 -1.037
H 0.648 -0.516 0.725
C 0.355 -2.077 -1.296
H 1.971 -1.640 -2.507
C -0.402 1.779 -0.307
C 0.717 2.223 0.567
H -0.951 -1.777 2.188
C 1.346 -1.286 -1.704
C -1.202 -0.843 1.691
C -0.885 0.538 -0.374
F -0.951 0.189 2.539
C -0.395 -0.637 0.421
F -2.527 -0.839 1.427
H -0.835 2.542 -0.942
H 1.553 -0.310 -1.296
O -0.542 -1.848 -0.295
H 0.160 -3.038 -1.746
H 1.025 1.476 1.287
H 0.468 3.138 1.096
Cl 2.160 2.606 -0.437

Rotational constants (GHz): 1.143, 0.632, 0.458

### C=CO[C@@H](/C=C/CCl)CC#N, C8H10ClNO

21
C=CO[C@@H](/C=C/CCl)CC#N C8H10ClNO
H -3.415 0.277 1.417
H 0.204 0.045 -3.605
H -0.669 1.004 -1.402
H 2.272 1.196 0.573
C 1.904 0.457 1.284
H 0.079 -0.611 1.669
H -1.984 2.225 1.424
C -1.591 1.238 1.230
C 0.381 -0.536 -0.442
H 1.923 0.898 2.279
C -2.364 0.155 1.212
H 0.298 -1.556 -2.843
O -0.246 1.311 1.021
H 0.846 -1.512 -0.534
C 0.461 0.091 0.920
Cl -1.912 -0.915 -3.343
C -0.217 -0.601 -2.839
H -2.003 -0.834 0.979
C -0.188 0.039 -1.498
C 2.778 -0.713 1.261
N 3.442 -1.659 1.237

Rotational constants (GHz): 1.149, 0.524, 0.390

### C=CO[C@@H](/C=C/CCl)OC(C)=O, C8H11ClO3

23
C=CO[C@@H](/C=C/CCl)OC(C)=O C8H11ClO3
O 0.069 -1.481 0.408
C -0.283 -0.232 -0.083
C 2.355 1.605 -1.892
Cl -3.626 0.216 3.575
H 2.334 2.245 -2.767
H -0.895 -0.315 -0.982
H -2.189 1.925 2.831
H 2.712 2.150 -1.022
H -1.224 1.574 0.689
H 0.251 -1.406 -2.374
C 0.436 -2.426 -0.508
C 0.983 1.062 -1.637
O 0.049 1.133 -2.394
H 3.032 0.770 -2.062
H 0.788 -3.175 -2.401
C 0.493 -2.307 -1.833
H 0.689 -3.344 -0.000
C -2.019 0.914 3.185
C -1.325 0.081 2.168
H -1.474 0.942 4.125
C -0.986 0.555 0.972
O 0.930 0.457 -0.430
H -1.098 -0.943 2.432

Rotational constants (GHz): 1.370, 0.342, 0.298

### C=CO[C@@H](/C=C\CCl)c1ccc(C)cc1, C13H15ClO

30
C=CO[C@@H](/C=C\CCl)c1ccc(C)cc1 C13H15ClO
C 0.445 1.617 -0.050
H -1.495 -1.146 0.173
H 1.546 -2.435 3.074
H 3.388 -0.042 -2.303
H 0.810 -1.677 -0.527
H -2.654 4.165 0.632
H 1.483 1.908 -0.134
C 1.182 -0.805 0.014
H -0.282 3.631 -0.062
H 1.579 -0.432 -3.850
C 1.387 -0.514 -2.792
H -3.886 2.905 0.541
C 1.531 -1.160 1.427
C -2.219 0.874 0.146
C 1.310 -2.334 2.022
C -2.973 3.280 0.084
C -0.553 2.584 -0.014
Cl -1.011 -3.719 1.762
H -3.213 3.591 -0.933
H 0.806 -3.517 0.287
O 2.394 -0.371 -0.596
C 0.739 -3.543 1.369
C -1.898 2.229 0.081
H 1.961 -0.348 2.002
C 0.113 0.268 0.005
C 2.400 -0.301 -1.952
H 0.381 -0.736 -2.473
H -3.256 0.575 0.227
C -1.226 -0.098 0.108
H 1.212 -4.449 1.733

Rotational constants (GHz): 0.629, 0.358, 0.264

### C=CO[C@@H](/C=C\CCl)c1ccc(F)cc1, C12H12ClFO

27
C=CO[C@@H](/C=C\CCl)c1ccc(F)cc1 C12H12ClFO
H -3.214 -2.824 1.524
H -2.086 -0.382 -1.718
H -2.678 -1.604 0.243
C 1.436 0.387 -1.208
C -2.467 -2.141 1.153
H 4.118 0.607 1.562
C -2.088 1.231 -0.280
C 3.646 0.915 -0.496
C -1.344 -2.000 1.856
H -2.600 2.150 -0.027
Cl -1.780 1.594 -2.948
H -1.000 1.281 1.501
C -1.185 0.747 0.575
H 1.828 -0.230 2.095
H 0.689 0.344 -1.990
C -2.459 0.628 -1.589
O -0.263 -1.229 1.581
H -1.180 -2.542 2.777
C 3.355 0.539 0.801
F 4.882 1.359 -0.782
C -0.301 -0.455 0.387
H -3.535 0.634 -1.737
C 2.075 0.078 1.091
C 1.111 -0.003 0.090
C 2.710 0.849 -1.513
H -0.650 -1.086 -0.433
H 2.979 1.152 -2.513

Rotational constants (GHz): 0.621, 0.356, 0.241

### C=CO[C@@H](/C=C/CCl)c1ccc(OC)cc1, C13H15ClO2

31
C=CO[C@@H](/C=C/CCl)c1ccc(OC)cc1 C13H15ClO2
C 1.500 1.906 2.665
C 1.513 -0.969 -1.024
C -3.767 1.285 -1.454
H -2.055 -0.019 -0.999
H 1.104 1.135 -1.062
C -2.513 0.927 -0.740
H 2.233 -3.013 -2.746
O 1.790 -3.372 -0.751
H 2.320 2.209 3.295
H 2.204 -0.912 -1.851
H 1.610 3.684 1.528
C 0.342 -2.222 0.672
C -0.264 -1.057 1.108
C 1.115 2.738 1.697
H 0.143 -3.172 1.147
H -2.436 2.659 0.441
H -0.967 1.308 2.004
C 0.887 0.193 -0.577
H 3.566 -2.720 -1.602
C 1.237 -2.182 -0.398
O 0.104 2.582 0.804
H -0.955 -1.097 1.941
C 2.709 -3.356 -1.826
C -0.707 1.414 0.944
C -1.965 1.717 0.181
H 1.052 0.941 2.839
H -4.144 2.256 -1.150
Cl -5.058 0.087 -1.095
H -3.639 1.262 -2.532
H 3.040 -4.381 -1.950
C 0.000 0.165 0.488

Rotational constants (GHz): 0.486, 0.285, 0.200